# Car of single atoms of H and N, H15N11, calculated

Start (Å):
H (-3.61, -0.07, 0.04); H (-2.52, -0.06, -0.06); N (-1.53, 0.02, 0.09); H (-0.41, -0.04, 0.18); H (0.59, -0.12, -0.01); N (1.62, 0.12, 0.11); N (2.71, 0.06, 0.04); H (3.71, 0.10, -0.04); N (3.65, 1.25, 0.02); H (2.67, 1.46, -0.04); H (1.79, 1.74, -0.00); H (1.27, 2.55, -0.03); N (0.43, 2.91, -0.04); H (-0.56, 2.79, -0.05); H (-1.45, 2.65, -0.12); H (-1.98, 1.74, 0.09); N (-3.02, 1.40, -0.07); H (-3.63, 1.00, -0.04); H (-1.09, -1.17, -0.02); H (-3.22, -1.08, -0.00); H (-2.74, -1.98, -0.03); N (-1.74, -2.07, 0.03); N (3.21, -1.15, -0.01); N (1.30, -1.06, 0.11); N (1.66, -2.02, -0.01); N (2.77, -1.87, 0.01)

Relaxed: H2N7, H4N2, H3N (ammonia), H2N and 2 H2
Energy released: 1577 kcal/mol, ±2%

Heated to 2200 K, 1.5 ps at each temperature: H4N2, HN3, H3N (ammonia), H2N, 2 H2 (hydrogen) and 3 other small pieces


# Fish of single atoms of Si, Si15

Start (Å):
Si (6.42, -0.03, -0.01); Si (4.41, 1.00, 0.04); Si (2.39, 2.00, 0.02); Si (0.23, 2.94, 0.07); Si (-1.21, 1.96, 0.04); Si (-3.11, 0.51, -0.03); Si (-4.69, -0.95, -0.03); Si (-6.26, -2.25, -0.03); Si (-6.33, 0.07, 0.08); Si (-6.30, 2.11, -0.05); Si (-4.69, 1.00, -0.01); Si (-1.48, -1.91, -0.06); Si (0.24, -3.03, -0.03); Si (2.35, -2.00, 0.02); Si (4.37, -0.95, -0.08)

Relaxed: Si15
Energy released: 21.2 eV, ±2%